# Computed conformers of CC(=O)Nc1ccc(CN)o1 (gas phase, atoms numbered as in the SMILES, hydrogens last, ±0.4 kJ/mol)

{"conformer": "1", "shape": "C1-C2-N4-C5 -178°; C2-N4-C5-C6 1°; C7-C8-C9-N10 -110°; C8-C9-N10-H20 56°", "energy_above_the_lowest_kj_per_mol": 0.0}
{"conformer": "2", "shape": "C1-C2-N4-C5 -179°; C2-N4-C5-C6 0°; C7-C8-C9-N10 -114°; C8-C9-N10-H20 -178°", "energy_above_the_lowest_kj_per_mol": 4.3}
{"conformer": "3", "shape": "C1-C2-N4-C5 178°; C2-N4-C5-C6 1°; C7-C8-C9-N10 -113°; C8-C9-N10-H20 63°", "energy_above_the_lowest_kj_per_mol": 4.8}
{"conformer": "4", "shape": "C1-C2-N4-C5 0°; C2-N4-C5-C6 2°; C7-C8-C9-N10 -111°; C8-C9-N10-H20 55°", "energy_above_the_lowest_kj_per_mol": 9.3}
{"conformer": "5", "shape": "C1-C2-N4-C5 0°; C2-N4-C5-C6 -8°; C7-C8-C9-N10 14°; C8-C9-N10-H20 71°", "energy_above_the_lowest_kj_per_mol": 13.3}